## Bonds broken and formed, computed (gas phase, 298.15 K, bond dissociation enthalpies in kcal/mol, ±0.5 kcal/mol)

CSCN=CCF + C → CCN=CCF + CS; broken C-S in CSCN=CCF 60.8, C-H in C 104.7; formed C-C in CCN=CCF 78.4, S-H in CS 86.1; ΔH 165.5 - 164.5 = 1.0 kcal/mol

CC(C)c1coc(Cc2ccccc2)n1 + Cl → CC(C)c1coc(CCl)n1 + c1ccccc1; broken C-C in CC(C)c1coc(Cc2ccccc2)n1 90.4, Cl-H in Cl 103.0; formed C-Cl in CC(C)c1coc(CCl)n1 69.1, C-H in c1ccccc1 112.6; ΔH 193.4 - 181.7 = 11.7 kcal/mol

CC(C)(C)c1nc2ccc(C3CC3)cc2[nH]1 + N → NC1CC1 + CC(C)(C)c1nc2ccccc2[nH]1; broken C-C in CC(C)(C)c1nc2ccc(C3CC3)cc2[nH]1 112.5, N-H in N 107.2; formed C-N in NC1CC1 95.6, C-H in CC(C)(C)c1nc2ccccc2[nH]1 113.0; ΔH 219.7 - 208.6 = 11.1 kcal/mol

CC#CCC(=NC)OC + [H][H] → C + CC#CCC(O)=NC; broken C-O in CC#CCC(=NC)OC 70.9, H-H in [H][H] 104.1; formed C-H in C 104.7, O-H in CC#CCC(O)=NC 93.8; ΔH 175.0 - 198.5 = -23.5 kcal/mol

C=Cc1coc(OC(C)=O)n1 + [H][H] → C=Cc1cocn1 + CC(=O)O; broken C-O in C=Cc1coc(OC(C)=O)n1 105.8, H-H in [H][H] 104.1; formed C-H in C=Cc1cocn1 118.7, O-H in CC(=O)O 109.3; ΔH 209.9 - 228.0 = -18.1 kcal/mol

CC(C)(C)CC(=O)NCC(=O)O + Cl → CC(C)(C)CCl + O=CNCC(=O)O; broken C-C in CC(C)(C)CC(=O)NCC(=O)O 89.0, Cl-H in Cl 103.0; formed C-Cl in CC(C)(C)CCl 86.1, C-H in O=CNCC(=O)O 95.0; ΔH 192.0 - 181.1 = 10.9 kcal/mol